Vibrations of [SiH3][N@]1C[C@H]1Cc1ccccc1, C9H13NSi (calculated, gas phase, harmonic)

Vibrational wavenumbers, cm⁻¹: 25, 52, 78, 136, 147, 186, 258, 305, 349, 407, 412, 504, 586, 628, 657, 705, 713, 728, 758, 826, 829, 860, 900, 930, 946, 960, 968, 972, 988, 1005, 1018, 1032, 1051, 1082, 1096, 1118, 1132, 1172, 1178, 1198, 1232, 1234, 1285, 1324, 1337, 1364, 1442, 1478, 1489, 1520, 1533, 1632, 1654, 2199, 2264, 2270, 3043, 3088, 3099, 3104, 3168, 3179, 3188, 3192, 3196, 3206
Zero-point energy: 512.1 kJ/mol
Entropy at 298.15 K (vibrations below 60 cm^-1 counted as 60): 435.7 J/(mol K)
Rotational constants (GHz): 1.807, 0.564, 0.483